Bonds broken and formed (calculated, isolated molecules, 298.15 K, bond dissociation enthalpies in kJ/mol, ±3 kJ/mol)

COC(=O)C(c1cocn1)C(F)(F)F + ClCl (chlorine) → Cl (hydrogen chloride) + COC(=O)C(c1ncoc1Cl)C(F)(F)F; broken H-C in COC(=O)C(c1cocn1)C(F)(F)F 515, Cl-Cl in ClCl (chlorine) 242; formed H-Cl in Cl (hydrogen chloride) 431, C-Cl in COC(=O)C(c1ncoc1Cl)C(F)(F)F 425; ΔH 757 - 856 = -99 kJ/mol